Electron affinities of radicals (computed, isolated molecules, 298.15 K, ±0.5 kcal/mol):

radical	anion	electron affinity (kcal/mol)
[NH]CCC=Cc1cccc(C(F)(F)F)c1	[NH-]CCC=Cc1cccc(C(F)(F)F)c1	29.2
C#CC1(CO)CC2CN[C](S(N)(=O)=O)CC21	C#CC1(CO)CC2CN[C-](S(N)(=O)=O)CC21	33.8
[CH2]C(=O)NCCC(C)CN	[CH2-]C(=O)NCCC(C)CN	40.9
C=C[CH]C(=O)CCO	C=C[CH-]C(=O)CCO	45.5
C=CCC(=O)[CH]CO	C=CCC(=O)[CH-]CO	52.6
C=CCC(=O)CC[O]	C=CCC(=O)CC[O-]	56.3
C#CC1(CO)CC2C[N]C(S(N)(=O)=O)CC21	C#CC1(CO)CC2C[N-]C(S(N)(=O)=O)CC21	60.8
C#CC1(C[O])CC2CNC(S(N)(=O)=O)CC21	C#CC1(C[O-])CC2CNC(S(N)(=O)=O)CC21	63.8
CC(=O)[N]CCC(C)CN	CC(=O)[N-]CCC(C)CN	66.3
N#CCC(=O)C(=O)[CH]C(F)F	N#CCC(=O)C(=O)[CH-]C(F)F	82.1
N#C[CH]C(=O)C(=O)CC(F)F	N#C[CH-]C(=O)C(=O)CC(F)F	83.4
[C]#CC1(CO)CC2CNC(S(N)(=O)=O)CC21	[C-]#CC1(CO)CC2CNC(S(N)(=O)=O)CC21	83.6
C#CC1(CO)CC2CNC(S([NH])(=O)=O)CC21	C#CC1(CO)CC2CNC(S([NH-])(=O)=O)CC21	83.8